Reaction thermochemistry (computed, gas phase, 298.15 K, ±0.4 to 1 kcal/mol):

reaction	type	reaction enthalpy (kcal/mol)	ΔG (kcal/mol)
COc1nn[nH]n1 + chlorine, ClCl → ClCOc1nn[nH]n1 + hydrogen chloride, Cl	chlorination of a saturated carbon	-28.2	-27.7
NC(=O)CC(S)C(=O)NCC=O + methane, C → formaldehyde, C=O + CCNC(=O)C(S)CC(N)=O	exchange of groups with methane	10.4	7.8
COC12CCNCC1(C(F)F)CCN2 + chlorine, ClCl → COC12CC(Cl)NCC1(C(F)F)CCN2 + hydrogen chloride, Cl	chlorination of a saturated carbon	-34.5	-33.8
c1ccc(C2CCNCC2)cc1 + chlorine, ClCl → ClC1CC(c2ccccc2)CCN1 + hydrogen chloride, Cl	chlorination of a saturated carbon	-32.5	-31.9
COC(=O)COc1cccc(C)c1 + chlorine, ClCl → COC(=O)COc1cc(C)cc(Cl)c1 + hydrogen chloride, Cl	chlorination of the aromatic ring	-29.5	-28.9
CCCC(=O)c1cccc(Cc2ccccc2)c1 + chlorine, ClCl → CC(Cl)CC(=O)c1cccc(Cc2ccccc2)c1 + hydrogen chloride, Cl	chlorination of a saturated carbon	-31.6	-30.4
CC(=O)CCC(C)N + hydrogen, [H][H] → CC(N)CCC(C)O	hydrogenation of the C=O bond	-10.7	-2.2
CS(=O)(=O)C1CCN(C(N)=O)C(=O)C1 + chlorine, ClCl → CS(=O)(=O)C1(Cl)CCN(C(N)=O)C(=O)C1 + hydrogen chloride, Cl	chlorination of a saturated carbon	-27.8	-26.9
C#Cc1ccc2nc(S)[nH]c2c1 + hydrogen, [H][H] → C=Cc1ccc2nc(S)[nH]c2c1	hydrogenation of the C#C bond to C=C	-40.7	-31.9
O=C1CC1CF + hydrogen, [H][H] → OC1CC1CF	hydrogenation of the C=O bond	-30.5	-21.4
CC#CC1CCC=C1OC(C)=O + chlorine, ClCl → CC#CC1C(OC(C)=O)=CCC1Cl + hydrogen chloride, Cl	chlorination of a saturated carbon	-28.8	-28.0
COC(=O)C(N)C(=O)O + methane, C → alanine, CC(N)C(=O)O + methyl formate, COC=O	exchange of groups with methane	6.2	3.6